Tautomers, computed (isolated molecules, 298.15 K, ±0.3 to 0.8 kcal/mol)

| tautomer A | tautomer B | ΔH (A to B) (kcal/mol) | ΔG (A to B) (kcal/mol) |
| --- | --- | --- | --- |
| O=C(NOc1ccccc1)Nc1ccc(F)cc1 | OC(=Nc1ccc(F)cc1)NOc1ccccc1 | 17.1 | 16.9 |
| O=C(NOc1ccccc1)Nc1ccc(F)cc1 | OC(=NOc1ccccc1)Nc1ccc(F)cc1 | 9.2 | 8.9 |
| NC(=O)c1cc(C(F)(F)F)[nH]n1 | N=C(O)c1cc(C(F)(F)F)[nH]n1 | 12.8 | 13.5 |
| NC(=O)c1cc(C(F)(F)F)[nH]n1 | N=C(O)C1C=C(C(F)(F)F)N=N1 | 43.4 | 43.7 |
| NC(=O)c1cc(C(F)(F)F)[nH]n1 | NC(=O)C1C=C(C(F)(F)F)N=N1 | 29.3 | 29.4 |
| NC(=O)c1cc(C(F)(F)F)[nH]n1 | N=C(O)c1cc(C(F)(F)F)n[nH]1 | 12.1 | 12.6 |
| CC#CCC=S | CC#CC=CS | -7.1 | -6.8 |
| CSc1cccc(CCC(C)=O)c1 | C=C(O)CCc1cccc(SC)c1 | 12.2 | 12.6 |
| CSc1cccc(CCC(C)=O)c1 | CSc1cccc(CC=C(C)O)c1 | 11.3 | 11.4 |
| (2-oxopropyl)benzene, CC(=O)Cc1ccccc1 | C=C(O)Cc1ccccc1 | 11.2 | 11.9 |
| (2-oxopropyl)benzene, CC(=O)Cc1ccccc1 | CC(O)=Cc1ccccc1 | 7.0 | 7.9 |
| CS(=O)(=O)COC(=O)c1cccc(O)c1 | CS(=O)(=O)COC(=O)C1=CC=CC(=O)C1 | 18.9 | 18.2 |
| CSC1CCC(C(N)=O)CC1Cc1ccccc1 | CSC1CCC(=C(N)O)CC1Cc1ccccc1 | 23.5 | 24.2 |
| CSC1CCC(C(N)=O)CC1Cc1ccccc1 | CSC1CCC(C(=N)O)CC1Cc1ccccc1 | 11.6 | 12.6 |
| C=CCC(=O)c1cccc(N)c1 | C=CC=C(O)c1cccc(N)c1 | 6.1 | 6.4 |
| C=CCC(=O)c1cccc(N)c1 | CC=CC(=O)c1cccc(N)c1 | -3.6 | -3.7 |